**Geometry (calculated, isolated molecules, Å, at the energy minimum)**

C#CCc1occ(NC[C@@]2(N)CCOC[C@@H]2Cl)c1C(=O)CO, C15H19ClN2O4

41
C#CCc1occ(NC[C@@]2(N)CCOC[C@@H]2Cl)c1C(=O)CO C15H19ClN2O4
H 3.05 -0.82 -0.55
H 2.68 -2.59 -2.17
C 2.44 -1.36 0.18
H 1.80 1.27 -1.25
H -0.20 -2.16 -1.89
Cl -0.27 -4.39 -0.22
O -2.94 0.14 0.45
H 4.00 -2.81 0.55
H -3.64 3.14 0.32
H -0.21 4.93 0.32
H 2.41 -4.52 0.82
N -0.41 -0.62 -0.51
H -4.62 0.83 1.24
C -1.22 1.67 0.03
H 1.88 -0.63 0.76
H 0.14 -2.51 1.10
C -0.65 2.92 -0.07
C 3.36 -2.14 1.12
O 2.60 -2.87 2.06
H -3.01 2.80 1.94
H -1.37 -0.90 -0.38
H -1.61 4.34 1.20
O 0.57 2.82 -0.60
C 1.47 -2.29 -0.56
H -3.35 5.71 -2.39
H 1.27 -4.39 2.19
C 0.79 -3.14 0.51
C -2.71 5.31 -1.64
C -0.24 0.74 -0.48
C -2.55 1.31 0.50
H 0.96 -0.85 -2.07
H 3.98 -1.46 1.69
N 2.24 -3.14 -1.45
C 1.80 -3.84 1.41
C -1.98 4.86 -0.79
O -4.71 1.78 1.43
H 1.63 -3.81 -1.91
C 0.43 -1.46 -1.34
C 0.83 1.49 -0.85
C -1.10 4.31 0.24
C -3.49 2.35 1.07

Rotational constants (GHz): 0.462, 0.131, 0.116

C#CCc1occ(NC[C@@]2(N)CCOC[C@H]2Cl)c1C(=O)CO, C15H19ClN2O4

41
C#CCc1occ(NC[C@@]2(N)CCOC[C@H]2Cl)c1C(=O)CO C15H19ClN2O4
H 0.45 -0.03 5.42
C 0.81 -0.34 -1.01
O -3.38 -0.95 -3.61
Cl -1.34 2.35 1.95
H -0.74 0.21 0.10
H -1.61 -0.39 -4.49
O 2.29 -0.69 -2.66
H 1.25 -1.46 3.20
C 2.13 -0.37 -1.33
H 1.24 2.08 3.36
H 1.97 0.04 1.27
C -1.99 -1.04 -3.69
H 2.16 0.62 3.74
C 1.06 -1.15 -4.66
H 3.04 -0.21 -0.78
C -1.12 0.73 2.68
H -2.64 1.17 4.14
H -1.74 0.05 2.09
C 0.11 -0.65 -2.24
H 0.03 -1.67 2.15
H -1.69 -2.07 -3.93
O -2.07 -0.33 -1.45
H 0.31 -1.90 -4.88
C 0.35 0.28 2.62
C -1.64 0.74 4.11
C 0.98 0.51 1.25
C 0.59 1.03 -6.12
C 1.07 -0.85 -3.19
H 1.11 1.57 1.05
H -3.56 -0.66 -2.70
H 1.02 1.62 5.75
O -0.83 1.52 4.96
N 0.32 -1.14 2.97
H -1.67 -0.29 4.46
C 1.15 1.04 3.68
H 2.03 -1.57 -4.91
C 0.81 0.05 -5.47
H 0.40 1.90 -6.70
N 0.20 -0.15 0.21
C -1.34 -0.65 -2.38
C 0.48 1.00 5.04

Rotational constants (GHz): 0.519, 0.125, 0.112

Nc1ccc(-c2cccc(OC(F)(F)F)c2)cc1, C13H10F3NO

28
Nc1ccc(-c2cccc(OC(F)(F)F)c2)cc1 C13H10F3NO
C -0.88 0.69 1.00
C -0.46 -1.43 2.76
C 1.27 -0.68 -3.48
C 0.31 -0.52 -0.83
C 1.52 -1.15 -1.13
O -2.07 1.86 2.72
F -0.43 3.35 2.47
H 2.41 -1.46 -4.97
C 0.05 -0.05 -3.20
H -1.53 -0.22 4.21
N 1.77 -0.70 -4.78
C 2.00 -1.23 -2.43
F -2.20 3.82 3.60
H 2.95 -1.71 -2.62
H 0.51 -2.39 1.11
H 2.12 -1.57 -0.32
C -1.15 -0.30 3.20
C -0.19 -0.44 0.56
F -0.73 2.46 4.40
H -1.36 0.51 -1.70
C -1.33 0.74 2.31
C -0.41 0.03 -1.89
C 0.01 -1.50 1.45
H 1.07 -0.63 -5.50
C -1.36 2.85 3.29
H -0.53 0.38 -4.00
H -1.03 1.54 0.35
H -0.31 -2.26 3.43

Rotational constants (GHz): 0.964, 0.182, 0.164

C=C(/C=C/F)N(C)C, C6H10FN

18
C=C(/C=C/F)N(C)C C6H10FN
N -0.93 0.26 -0.15
H 1.94 1.11 1.43
C -1.28 -0.98 -0.84
H -2.87 0.50 0.52
H -1.24 -1.84 -0.17
C 1.34 0.18 -0.98
C 2.48 -0.49 -0.82
H -1.69 1.59 1.26
C 0.42 0.43 0.15
H 1.07 0.55 -1.96
H 2.82 -0.94 0.10
H -2.30 -0.89 -1.23
F 3.33 -0.66 -1.84
C -1.86 0.57 0.91
H 0.25 1.02 2.19
H -1.77 -0.11 1.77
C 0.89 0.86 1.33
H -0.61 -1.15 -1.67

Rotational constants (GHz): 4.171, 1.102, 0.915

ONc1cc(NNCC[C@@]23CCC[C@H]2CNCO3)cs1, C13H22N4O2S

42
ONc1cc(NNCC[C@@]23CCC[C@H]2CNCO3)cs1 C13H22N4O2S
H 0.13 3.74 -1.77
H -1.72 2.17 -0.57
H -1.97 1.93 1.75
N -0.92 3.60 2.31
C 0.26 1.91 0.34
H -2.06 0.13 0.67
H 2.34 1.50 0.55
C -0.25 -3.29 -0.33
C -1.47 0.08 -0.26
H -1.48 -4.89 0.60
H -0.52 1.43 -1.61
C 1.60 1.44 -0.24
C 0.48 3.43 0.34
H -0.49 5.23 1.08
C 0.26 -5.55 -0.49
H -2.16 -0.22 -1.05
C -0.89 1.45 -0.59
H 2.93 2.77 -1.35
H 0.16 -0.74 0.62
H 1.16 -8.21 -1.31
H -1.60 4.05 0.39
H -1.10 1.79 3.30
C 0.87 -3.23 -1.10
C 1.88 2.48 -1.36
C -0.61 -4.63 0.02
C 0.97 3.70 -1.07
H -1.43 -2.31 0.97
H 1.32 -2.36 -1.55
H 1.50 4.65 -1.15
O 0.05 1.46 1.67
N 0.29 -6.92 -0.22
H -0.15 3.85 2.92
O 0.37 -7.67 -1.45
C -0.68 4.16 0.98
C -1.04 2.17 2.28
H 1.68 2.06 -2.34
H 1.34 3.57 1.01
H -0.60 -7.19 0.18
H 1.57 0.43 -0.62
S 1.51 -4.81 -1.41
N -1.06 -2.21 0.03
N -0.45 -0.95 -0.18

Rotational constants (GHz): 0.865, 0.111, 0.104

C=C(C)[C@@H](O)/C=C/C(=O)Oc1ccccc1, C13H14O3

30
C=C(C)[C@@H](O)/C=C/C(=O)Oc1ccccc1 C13H14O3
C 0.64 0.48 0.52
O -1.56 -0.45 0.35
C -2.14 1.20 -1.71
H -1.21 0.83 -3.59
H 3.90 -3.02 0.88
C 3.37 -2.15 3.30
C 2.36 -0.19 2.21
H 3.86 -3.12 3.29
H -3.28 1.58 0.07
H 1.29 1.21 0.06
H 2.21 0.08 3.26
H 3.99 0.84 1.98
H -5.42 1.73 -1.17
H 2.41 -2.29 0.27
C 1.01 -0.26 1.56
H 0.31 -0.97 1.98
C -2.15 1.03 -3.08
O -0.90 1.18 -1.07
H -3.36 0.98 -4.84
C -3.31 1.46 -1.00
O 3.13 0.81 1.55
C 3.05 -1.53 2.16
H -5.47 1.43 -3.62
H 3.15 -1.72 4.26
C -4.53 1.37 -3.08
C -4.51 1.54 -1.70
C 3.34 -2.10 0.80
C -0.72 0.32 -0.04
C -3.35 1.11 -3.77
H 3.91 -1.39 0.21

Rotational constants (GHz): 1.740, 0.182, 0.179